# Effects of one substituent, calculated (gas phase, 298.15 K, machine-learned potential, ±0.6 kcal/mol)

## Bond dissociation enthalpy

substituent: molecule | product | bond dissociation enthalpy (kcal/mol)
acetoxy: COP(=O)(OC)OCCCCOC(C)=O | [CH2]OP(=O)(OC)OC + [CH2]CCOC(C)=O | 93.7
H: CCCCOP(=O)(OC)OC | [CH2]CC + [CH2]OP(=O)(OC)OC | 90.7
acetyl: COP(=O)(OC)OCCCCC(C)=O | [CH2]OP(=O)(OC)OC + [CH2]CCC(C)=O | 92.0
mercapto: COP(=O)(OC)OCCCCS | [CH2]OP(=O)(OC)OC + [CH2]CCS | 91.9
trifluoromethyl: COP(=O)(OC)OCCCCC(F)(F)F | [CH2]OP(=O)(OC)OC + [CH2]CCC(F)(F)F | 90.8
cyano: COP(=O)(OC)OCCCCC#N | [CH2]OP(=O)(OC)OC + [CH2]CCC#N | 92.4
chloro: COP(=O)(OC)OCCCCCl | [CH2]OP(=O)(OC)OC + [CH2]CCCl | 92.4

phenyl: Nc1cnccc1-c1ccccc1 | Nc1[c]nccc1-c1ccccc1 + [H] | 106.3
vinyl: C=Cc1ccncc1N | C=Cc1ccn[c]c1N + [H] | 106.4
amino: Nc1ccncc1N | Nc1[c]nccc1N + [H] | 106.7
nitro: Nc1cnccc1[N+](=O)[O-] | Nc1[c]nccc1[N+](=O)[O-] + [H] | 106.2
acetamido: CC(=O)Nc1ccncc1N | CC(=O)Nc1ccn[c]c1N + [H] | 106.7
ethynyl: C#Cc1ccncc1N | C#Cc1ccn[c]c1N + [H] | 106.4
chloro: Nc1cnccc1Cl | Nc1[c]nccc1Cl + [H] | 106.4
hydroxymethyl: Nc1cnccc1CO | Nc1[c]nccc1CO + [H] | 106.5
H: 3-aminopyridine, Nc1cccnc1 | Nc1[c]nccc1 + [H] | 106.3
bromo: Nc1cnccc1Br | Nc1[c]nccc1Br + [H] | 106.2
fluoro: Nc1cnccc1F | Nc1[c]nccc1F + [H] | 106.9
hydroxy: Nc1cnccc1O | Nc1[c]nccc1O + [H] | 106.6
ethyl: CCc1ccncc1N | CCc1ccn[c]c1N + [H] | 106.3
tert-butyl: CC(C)(C)c1ccncc1N | CC(C)(C)c1ccn[c]c1N + [H] | 106.2
carboxy: Nc1cnccc1C(=O)O | Nc1[c]nccc1C(=O)O + [H] | 106.1
trifluoromethyl: Nc1cnccc1C(F)(F)F | Nc1[c]nccc1C(F)(F)F + [H] | 106.7
carbamoyl: NC(=O)c1ccncc1N | NC(=O)c1ccn[c]c1N + [H] | 106.3
methoxy: COc1ccncc1N | COc1ccn[c]c1N + [H] | 107.1
isopropyl: CC(C)c1ccncc1N | CC(C)c1ccn[c]c1N + [H] | 106.3
formyl: Nc1cnccc1C=O | Nc1[c]nccc1C=O + [H] | 106.1
mercapto: Nc1cnccc1S | Nc1[c]nccc1S + [H] | 106.2
dimethylamino: CN(C)c1ccncc1N | CN(C)c1ccn[c]c1N + [H] | 106.7
methylthio: CSc1ccncc1N | CSc1ccn[c]c1N + [H] | 106.2
aminomethyl: NCc1ccncc1N | NCc1ccn[c]c1N + [H] | 106.5
methoxycarbonyl: COC(=O)c1ccncc1N | COC(=O)c1ccn[c]c1N + [H] | 106.1
cyclopropyl: Nc1cnccc1C1CC1 | Nc1[c]nccc1C1CC1 + [H] | 106.4
benzyl: Nc1cnccc1Cc1ccccc1 | Nc1[c]nccc1Cc1ccccc1 + [H] | 106.4
cyano: N#Cc1ccncc1N | N#Cc1ccn[c]c1N + [H] | 106.6
methylsulfonyl: CS(=O)(=O)c1ccncc1N | CS(=O)(=O)c1ccn[c]c1N + [H] | 106.4
acetoxy: CC(=O)Oc1ccncc1N | CC(=O)Oc1ccn[c]c1N + [H] | 106.7
acetyl: CC(=O)c1ccncc1N | CC(=O)c1ccn[c]c1N + [H] | 105.9
methyl: Cc1ccncc1N | Cc1ccn[c]c1N + [H] | 106.4

## Deprotonation enthalpy

substituent: molecule | product | deprotonation enthalpy (kcal/mol)
H: C#CCCCCN | C#CCCCC[NH-] | 392.5
hydroxy: C#CCCC(O)CN | C#CCCC(O)C[NH-] | 380.2
propynyl: C#CCCC(C#CC)CN | C#CCCC(C#CC)C[NH-] | 388.4
phenoxy: C#CCCC(CN)Oc1ccccc1 | C#CCCC(C[NH-])Oc1ccccc1 | 383.1
chloromethyl: C#CCCC(CN)CCl | C#CCCC(C[NH-])CCl | 384.7
isopropyl: C#CCCC(CN)C(C)C | C#CCCC(C[NH-])C(C)C | 391.0
4-cyanophenyl: C#CCCC(CN)c1ccc(C#N)cc1 | C#CCCC(C[NH-])c1ccc(C#N)cc1 | 380.3
isopropenyl: C#CCCC(CN)C(=C)C | C#CCCC(C[NH-])C(=C)C | 389.2